Proton affinities of C#Cc1ccc2cccc(C(N)=O)c2c1, computed (isolated molecules, 298.15 K, ±3 kJ/mol)

ion formed                     atom  proton affinity (kJ/mol)
C#Cc1ccc2cccc(C(N)=[OH+])c2c1  O     900.2